# Geometry and vibrations, computed (gas phase, Å, at the energy minimum)

## C[C@@H](O[C@H](Oc1nnno1)OC(F)(F)F)C(F)F, C6H6F5N3O4

24
C[C@@H](O[C@H](Oc1nnno1)OC(F)(F)F)C(F)F
C -2.363 0.474 -0.990
C -1.504 -0.398 -0.108
O -0.567 0.446 0.592
C 0.724 0.070 0.545
O 1.213 0.041 -0.813
C 1.618 1.205 -1.271
N 1.716 2.335 -0.636
N 2.210 3.183 -1.596
N 2.387 2.626 -2.695
O 1.988 1.244 -2.530
O 0.866 -1.258 0.979
C 2.026 -1.553 1.620
F 2.157 -0.847 2.741
F 3.092 -1.300 0.868
F 1.999 -2.831 1.920
C -2.304 -1.139 0.947
F -3.112 -2.035 0.324
F -3.096 -0.282 1.630
H -3.140 -0.124 -1.462
H -1.751 0.930 -1.765
H -2.828 1.258 -0.399
H -0.968 -1.145 -0.693
H 1.313 0.770 1.131
H -1.675 -1.669 1.659

Frequencies (harmonic, cm-1): 21, 24, 30, 44, 50, 61, 87, 120, 168, 199, 217, 228, 260, 284, 294, 335, 411, 442, 452, 500, 530, 552, 617, 634, 654, 673, 682, 696, 754, 770, 828, 856, 929, 941, 984, 1002, 1031, 1042, 1092, 1121, 1127, 1141, 1175, 1210, 1228, 1243, 1268, 1334, 1357, 1381, 1384, 1409, 1420, 1433, 1438, 1447, 1458, 1498, 1510, 1620, 3063, 3097, 3125, 3146, 3153, 3158
Zero-point energy: 4.119 eV
Entropy at 298.15 K (vibrations below 60 cm^-1 counted as 60): 555.9 J/(mol K)
Rotational constants (GHz): 0.447, 0.318, 0.210

## C[C@@H](O[C@@]1(C#N)S[C@@]1(O)CCO)N(C)C, C9H16N2O3S

31
C[C@@H](O[C@@]1(C#N)S[C@@]1(O)CCO)N(C)C
C -0.045 0.944 -2.587
C -0.679 0.482 -1.292
O 0.387 0.485 -0.330
C 0.032 0.049 0.930
C -0.586 1.064 1.774
N -1.019 1.898 2.448
S -0.645 -1.638 1.111
C 0.986 -0.871 1.601
O 1.186 -0.627 2.930
C 2.191 -1.376 0.846
C 2.547 -2.794 1.229
O 2.801 -2.818 2.637
N -1.786 1.249 -0.795
C -3.058 0.865 -1.369
C -1.590 2.688 -0.809
H 0.728 0.243 -2.897
H 0.406 1.927 -2.468
H -0.801 0.995 -3.369
H -1.031 -0.549 -1.387
H 1.718 -1.361 3.268
H 3.026 -0.711 1.076
H 1.996 -1.330 -0.222
H 3.434 -3.116 0.681
H 1.716 -3.459 0.983
H 2.916 -3.726 2.921
H -3.155 1.141 -2.430
H -3.196 -0.211 -1.276
H -3.856 1.360 -0.820
H -2.327 3.148 -0.153
H -1.693 3.120 -1.813
H -0.604 2.929 -0.419

Frequencies (harmonic, cm-1): 34, 60, 65, 93, 108, 121, 143, 160, 201, 207, 218, 233, 261, 268, 273, 288, 301, 331, 366, 382, 400, 418, 431, 472, 498, 519, 566, 597, 612, 653, 726, 802, 816, 884, 907, 947, 981, 988, 1077, 1079, 1086, 1103, 1119, 1125, 1153, 1170, 1192, 1193, 1247, 1260, 1264, 1290, 1318, 1342, 1366, 1379, 1408, 1437, 1447, 1448, 1467, 1476, 1489, 1491, 1497, 1499, 1506, 1515, 1527, 1528, 2287, 2953, 2972, 3029, 3037, 3051, 3053, 3076, 3080, 3092, 3124, 3130, 3138, 3140, 3143, 3700, 3864
Zero-point energy: 6.925 eV
Entropy at 298.15 K (vibrations below 60 cm^-1 counted as 60): 548.3 J/(mol K)
Rotational constants (GHz): 1.003, 0.341, 0.306

## C[C@@H](O[C@@]1(C#N)S[C@]1(O)CCO)N(C)C, C9H16N2O3S

31
C[C@@H](O[C@@]1(C#N)S[C@]1(O)CCO)N(C)C
C 2.340 -0.916 -1.506
C 0.928 -1.088 -0.988
O 0.772 -0.076 0.030
C -0.460 -0.072 0.659
C -1.521 0.616 -0.056
N -2.366 1.229 -0.556
S -0.945 -1.553 1.602
C -0.363 0.119 2.139
O 0.914 0.234 2.639
C -1.342 0.981 2.886
C -0.918 2.447 2.893
O 0.140 2.714 3.791
N -0.140 -0.973 -1.936
C -0.035 0.150 -2.852
C -0.438 -2.214 -2.623
H 2.495 0.092 -1.884
H 2.522 -1.627 -2.311
H 3.059 -1.105 -0.711
H 0.814 -2.058 -0.499
H 1.518 -0.041 1.936
H -2.321 0.876 2.420
H -1.414 0.621 3.912
H -1.758 3.056 3.223
H -0.663 2.764 1.875
H 0.844 2.092 3.587
H 0.705 -0.018 -3.645
H -1.007 0.318 -3.311
H 0.234 1.050 -2.304
H -0.582 -3.013 -1.898
H -1.361 -2.091 -3.186
H 0.350 -2.515 -3.328

Frequencies (harmonic, cm-1): 33, 57, 64, 88, 97, 130, 143, 177, 180, 194, 220, 233, 264, 272, 278, 294, 319, 335, 386, 407, 426, 434, 457, 475, 493, 521, 536, 579, 626, 661, 714, 804, 805, 868, 903, 947, 980, 994, 1077, 1080, 1085, 1102, 1116, 1125, 1152, 1175, 1193, 1199, 1216, 1230, 1264, 1325, 1344, 1362, 1368, 1392, 1410, 1439, 1447, 1448, 1454, 1477, 1477, 1490, 1492, 1499, 1507, 1516, 1518, 1528, 2280, 2961, 2980, 3004, 3048, 3052, 3069, 3080, 3093, 3108, 3126, 3127, 3130, 3137, 3145, 3728, 3816
Zero-point energy: 6.930 eV
Entropy at 298.15 K (vibrations below 60 cm^-1 counted as 60): 547.3 J/(mol K)
Rotational constants (GHz): 0.923, 0.344, 0.332